Computed geometry (isolated molecules, Å, at the energy minimum)

27
C12H14S
H 1.038 0.431 -1.812
C -0.793 -0.623 0.171
H -2.724 -3.959 0.671
C -0.022 0.665 0.039
H -0.610 1.020 -2.007
H 1.038 0.514 1.916
C 2.067 1.898 0.674
C 1.846 2.749 -0.330
H -2.769 -2.218 2.435
C 1.281 0.634 0.860
C 0.813 2.528 -1.396
C -2.186 -3.032 0.534
H -0.628 1.453 0.502
H -1.549 -0.101 2.109
C -0.777 -1.610 -0.814
H 1.241 2.769 -2.370
C -2.210 -2.054 1.524
C -1.520 -0.863 1.339
H 2.435 3.656 -0.386
H -0.216 -1.453 -1.725
H -1.447 -3.557 -1.410
C 0.284 1.099 -1.389
C -1.470 -2.804 -0.635
H 1.639 -1.731 0.919
H -0.010 3.234 -1.246
H 2.846 2.100 1.398
S 2.404 -0.745 0.431
SMILES: S[C@H]1C=CCC[C@H]1c1ccccc1